# Computed electron affinities of radicals (isolated molecules, 298.15 K, machine-learned potential, ±0.6 kcal/mol)

radical: anion, electron affinity (kcal/mol)
[CH2]C(=O)c1cnc(C(=O)OC)cn1: [CH2-]C(=O)c1cnc(C(=O)OC)cn1, 56.9